Reaction enthalpies from bond strengths, computed (gas phase, 298.15 K, bond dissociation enthalpies in kJ/mol, ±2 kJ/mol)

CC(C)c1cc(O)nc(CO)c1 + ammonia, N -> CC(C)N + OCc1cccc(O)n1: ΔH 43.7 kJ/mol
  broken: C-C in CC(C)c1cc(O)nc(CO)c1 426.3, N-H in ammonia, N 448.6
  formed: C-N in CC(C)N 359.6, C-H in OCc1cccc(O)n1 471.6